**Electron affinities of radicals, calculated (isolated molecules, 298.15 K, machine-learned potential, ±0.5 kcal/mol)**

radical                anion                   electron affinity (kcal/mol)
CS(=O)[C]1C=CC(O)C=C1  CS(=O)[C-]1C=CC(O)C=C1  47.9
CS(=O)C1C=CC([O])C=C1  CS(=O)C1C=CC([O-])C=C1  61.6